Geometry and vibrations, calculated (isolated molecules, Å, at the energy minimum)

C[C@@H](Cc1ccccc1)C[C@@H]1CC[C@@](C)(S)C[C@@H]1C(F)F, C18H26F2S

Frequencies (harmonic, cm-1): 12, 31, 53, 58, 75, 83, 91, 101, 139, 151, 165, 192, 222, 251, 255, 262, 267, 306, 312, 323, 346, 353, 376, 394, 398, 410, 414, 455, 480, 507, 525, 576, 590, 602, 628, 651, 712, 714, 760, 796, 818, 827, 862, 863, 870, 874, 908, 920, 932, 937, 964, 972, 988, 990, 1000, 1006, 1012, 1018, 1050, 1052, 1064, 1070, 1094, 1106, 1116, 1143, 1152, 1157, 1162, 1172, 1178, 1196, 1199, 1213, 1235, 1247, 1259, 1268, 1293, 1313, 1318, 1320, 1333, 1337, 1355, 1364, 1374, 1379, 1384, 1393, 1395, 1409, 1412, 1416, 1429, 1436, 1476, 1485, 1490, 1492, 1497, 1499, 1503, 1504, 1507, 1511, 1532, 1630, 1652, 2717, 3014, 3017, 3019, 3022, 3025, 3026, 3030, 3034, 3037, 3052, 3071, 3075, 3083, 3095, 3097, 3098, 3101, 3105, 3110, 3117, 3164, 3170, 3184, 3193, 3206
Zero-point energy: 254.8 kcal/mol
Entropy at 298.15 K (vibrations below 60 cm^-1 counted as 60): 628.3 J/(mol K)
Rotational constants (GHz): 0.415, 0.190, 0.161

47
C[C@@H](Cc1ccccc1)C[C@@H]1CC[C@@](C)(S)C[C@@H]1C(F)F C18H26F2S
H 1.7153 0.9123 -1.9206
F 0.5335 -1.0603 2.5505
H -3.0320 -2.0746 -1.1379
H 2.3674 0.6136 0.4593
H 2.3868 -3.7368 -1.2349
C -1.3233 3.5472 2.5017
H -0.8832 4.3298 3.1034
H 4.0201 -3.3427 -0.6853
H -1.0219 -0.8632 0.8717
C -2.2043 2.7759 0.3949
H -3.4175 -0.3812 0.7200
C 0.9968 0.1014 -1.7760
C -2.1605 1.2971 2.2806
C -1.5916 2.3028 3.0587
H 3.0499 -1.7080 1.0351
H -3.8961 0.8094 -0.4805
C -2.7090 -1.2381 -1.7606
C -0.7902 -0.7315 -0.1848
C 1.2411 0.0058 2.0726
H -1.3586 2.1114 4.0971
C 1.6642 -1.2339 -2.0935
H -0.5705 -1.7311 -0.5654
C -3.0422 0.4226 0.0813
H -1.7113 0.6379 -1.5722
H 0.1333 1.1916 -0.1429
C 0.4481 0.1622 -0.3435
H 3.5927 -3.1559 -2.3929
H -2.0252 -1.6291 -2.5148
H 3.7476 0.5958 -1.1859
C 1.6060 -0.1577 0.6160
H 0.1932 0.2785 -2.4931
H -3.5870 -0.8402 -2.2705
C 2.2382 -1.5156 0.3332
C -2.0301 -0.1723 -0.9091
S 4.2790 -0.6197 -1.3473
C 3.2250 -3.0527 -1.3722
H -1.4405 4.7511 0.7264
C -1.6351 3.7822 1.1650
H -2.3623 0.3286 2.7210
H 2.0789 -1.2182 -3.1022
H 0.6556 0.9042 2.2688
F 2.3753 0.0696 2.8274
C -2.4703 1.5170 0.9398
C 2.7624 -1.6251 -1.1017
H 0.9125 -2.0295 -2.0717
H -2.4481 2.9674 -0.6431
H 1.4881 -2.2982 0.4780

C[C@@H](Cc1ccccc1)C[C@@H]1CC[C@@](C)(S)C[C@H]1C(F)F, C18H26F2S

Frequencies (harmonic, cm-1): 17, 26, 47, 58, 64, 84, 111, 118, 124, 151, 191, 217, 222, 252, 268, 286, 298, 308, 319, 328, 345, 357, 365, 394, 397, 412, 450, 459, 496, 505, 530, 570, 579, 593, 601, 628, 712, 716, 753, 809, 824, 833, 840, 860, 865, 871, 882, 920, 931, 950, 954, 982, 988, 1000, 1005, 1007, 1018, 1031, 1050, 1061, 1070, 1073, 1089, 1100, 1107, 1135, 1143, 1149, 1161, 1172, 1178, 1190, 1199, 1214, 1232, 1235, 1273, 1275, 1302, 1307, 1318, 1325, 1335, 1342, 1358, 1365, 1374, 1383, 1388, 1396, 1399, 1401, 1410, 1417, 1420, 1456, 1478, 1485, 1490, 1492, 1496, 1497, 1500, 1503, 1508, 1517, 1533, 1631, 1654, 2694, 3009, 3013, 3024, 3025, 3027, 3030, 3035, 3037, 3056, 3063, 3064, 3067, 3075, 3085, 3087, 3100, 3103, 3106, 3122, 3132, 3166, 3167, 3184, 3193, 3206
Zero-point energy: 255.0 kcal/mol
Entropy at 298.15 K (vibrations below 60 cm^-1 counted as 60): 624.0 J/(mol K)
Rotational constants (GHz): 0.430, 0.171, 0.146

47
C[C@@H](Cc1ccccc1)C[C@@H]1CC[C@@](C)(S)C[C@H]1C(F)F C18H26F2S
H -3.1150 0.7796 -0.1277
H 1.1638 -1.1127 1.7417
C -0.4970 -1.3532 0.3992
H -1.6559 1.8230 -1.6143
F -0.3739 -1.2234 -3.4294
H 0.4594 1.4559 -2.8736
C -1.5687 3.3479 1.4300
C -2.1919 3.2672 2.6692
H -1.2714 3.5066 -1.3444
H -0.8253 4.1155 1.2535
H 0.7845 3.1756 -2.6948
C 0.6163 0.8808 -0.0643
H 2.7529 -2.4675 -1.4247
C 2.1334 -1.8642 -0.7598
H -1.0538 -2.1738 -0.0591
C -1.8853 2.4499 0.4081
H -4.2311 0.6326 2.0673
C -3.4834 1.3943 1.8955
C 0.0333 -0.4036 -0.6809
C 2.8484 -3.0851 1.2946
C 1.6539 -2.7129 0.4254
H -1.1970 -0.8095 1.0356
H 1.5786 -0.3943 -2.1897
C 0.3506 -2.0126 -2.5797
C 0.9305 2.2003 -2.2299
F 1.2595 -2.6717 -3.3509
S 0.9245 -4.2577 -0.2538
H -0.8097 -0.1212 -1.3148
H 0.2293 -2.5676 2.0363
C -1.1713 2.5068 -0.9143
H -3.6341 2.2206 3.8719
C 0.3284 2.1790 -0.8294
H 2.5351 -3.7126 2.1291
C -2.8531 1.4786 0.6572
C -3.1505 2.2860 2.9076
H 3.5936 -3.6309 0.7183
H 0.2180 0.9965 0.9465
H 1.7002 0.7870 0.0479
C 1.0575 -1.1302 -1.5732
H 3.3091 -2.1818 1.7009
H 2.0021 1.9986 -2.2040
H 0.5414 -4.7607 0.9262
C 0.6282 -1.9291 1.2451
H 2.7926 -1.1030 -0.3341
H -1.9320 3.9694 3.4490
H 0.8005 2.9795 -0.2504
H -0.3257 -2.7522 -2.1588